**Conformers of O=[N+]([O-])c1ccc(C/C(O)=C\CCO)cc1, calculated (isolated molecules, atoms numbered as in the SMILES, hydrogens last, ±0.1 kcal/mol)**

conformer	shape	ΔE (kcal/mol)
1	O1-N2-C4-C5 1°; C6-C7-C8-C9 -81°; C7-C8-C9-O10 65°; C8-C9-O10-H21 -179°; C9-C11-C12-C13 105°	0.00
2	O1-N2-C4-C5 179°; C6-C7-C8-C9 65°; C7-C8-C9-O10 63°; C8-C9-O10-H21 -177°; C9-C11-C12-C13 116°	1.31
3	O1-N2-C4-C5 -1°; C6-C7-C8-C9 99°; C7-C8-C9-O10 83°; C8-C9-O10-H21 -175°; C9-C11-C12-C13 104°	1.87
4	O1-N2-C4-C5 -180°; C6-C7-C8-C9 99°; C7-C8-C9-O10 80°; C8-C9-O10-H21 -175°; C9-C11-C12-C13 105°	2.15